# Conformers (calculated, isolated molecules, atoms numbered as in the SMILES, hydrogens last, from a machine-learned potential, ±0.004 eV)

## C(=C/[C@H]1CCCC[C@H]2CCCC[C@@H]2C1)/C1CCC1

conformer: shape | relative energy (eV)
1: C1-C2-C3-C4 99°; C2-C1-C15-C16 132°; C7 on C8 equatorial; C14 on C13 equatorial | 0.000
2: C1-C2-C3-C4 -57°; C2-C1-C15-C16 134°; C7 on C8 equatorial; C14 on C13 equatorial | 0.047
3: C1-C2-C3-C4 118°; C2-C1-C15-C16 -55°; C7 on C8 equatorial; C14 on C13 equatorial | 0.102
4: C1-C2-C3-C4 -48°; C2-C1-C15-C16 115°; C7 on C8 equatorial; C14 on C13 equatorial | 0.115
5: C1-C2-C3-C4 -14°; C2-C1-C15-C16 167°; C7 on C8 equatorial; C14 on C13 equatorial | 0.119

## C(=C/[C@H]1CCCC[C@@H]2CCCC[C@@H]2C1)/C1CCC1

1: C1-C2-C3-C4 124°; C2-C1-C15-C16 -140°; C7 on C8 axial; C14 on C13 equatorial | 0.000
2: C1-C2-C3-C4 116°; C2-C1-C15-C16 -39°; C7 on C8 axial; C14 on C13 equatorial | 0.037
3: C1-C2-C3-C4 128°; C2-C1-C15-C16 -177°; C7 on C8 equatorial; C14 on C13 axial | 0.101
4: C1-C2-C3-C4 -75°; C2-C1-C15-C16 -120°; C7 on C8 axial; C14 on C13 equatorial | 0.111
5: C1-C2-C3-C4 -81°; C2-C1-C15-C16 -178°; C7 on C8 axial; C14 on C13 equatorial | 0.195

## C(=C/[C@H]1CCCC[C@@H]2CCOC[C@H]21)/[C@@H]1CCCOC1

1: C1-C2-C3-C4 118°; C2-C1-C14-C15 -85°; C7 on C8 equatorial; C3 on C13 equatorial; C1 on C14 axial | 0.000
2: C1-C2-C3-C4 125°; C2-C1-C14-C15 -109° | 0.210
3: C1-C2-C3-C4 135°; C2-C1-C14-C15 -105° | 0.260
4: C1-C2-C3-C4 133°; C2-C1-C14-C15 -102° | 0.261
5: C1-C2-C3-C4 129°; C2-C1-C14-C15 -115° | 0.303

## C(=C/[C@H]1CCCC[C@@H]2CCOC[C@@H]21)/[C@H]1CCCOC1

1: C1-C2-C3-C4 123°; C2-C1-C14-C15 -114°; C7 on C8 equatorial; C3 on C13 axial; C1 on C14 axial | 0.000
2: C1-C2-C3-C4 126°; C2-C1-C14-C15 128° | 0.032
3: C1-C2-C3-C4 111°; C2-C1-C14-C15 104° | 0.102
4: C1-C2-C3-C4 134°; C2-C1-C14-C15 130° | 0.108
5: C1-C2-C3-C4 122°; C2-C1-C14-C15 -3° | 0.149

## C(=C/[C@H]1CCCC[C@H]2CCS[C@@H]21)/c1cncnn1

1: C1-C2-C3-C4 99°; C2-C1-C13-C14 153° | 0.000
2: C1-C2-C3-C4 102°; C2-C1-C13-C14 153° | 0.022
3: C1-C2-C3-C4 111°; C2-C1-C13-C14 43° | 0.029
4: C1-C2-C3-C4 110°; C2-C1-C13-C14 -38° | 0.061
5: C1-C2-C3-C4 93°; C2-C1-C13-C14 156° | 0.065

## C(=C/[C@H]1CCCC[C@@H]2CCS[C@@H]21)/c1cncnn1

1: C1-C2-C3-C4 92°; C2-C1-C13-C14 158° | 0.000
2: C1-C2-C3-C4 97°; C2-C1-C13-C14 153° | 0.001
3: C1-C2-C3-C4 114°; C2-C1-C13-C14 -39° | 0.068
4: C1-C2-C3-C4 -42°; C2-C1-C13-C14 151° | 0.126
5: C1-C2-C3-C4 -68°; C2-C1-C13-C14 -170° | 0.144